Isomers, computed (isolated molecules, 298.15 K):

C12H23ClN2OS (±0.3 kcal/mol)

isomer                               ΔH relative to the lowest isomer listed (kcal/mol)
CCC[C@@H](CCl)N1CSCCC[C@@H]1NC(C)=O  0.0
CCC[C@@H](CCl)N1CSCCC[C@H]1NC(C)=O   0.8

C15H28N2OS (±0.3 kcal/mol)

isomer                                      ΔH relative to the lowest isomer listed (kcal/mol)
O[C@@H](C1CCCCCC1)N1CC[C@@H]2CSCN[C@H]2C1   0.0
O[C@@H](C1CCCCCC1)N1CC[C@H]2CSCN[C@H]2C1    0.6
O[C@@H](C1CCCCCC1)N1CC[C@H]2CSCN[C@@H]2C1   4.7
O[C@@H](C1CCCCCC1)N1CC[C@@H]2CSCN[C@@H]2C1  7.2

C5H7NO2S2 (±0.5 kcal/mol)

isomer                   ΔH relative to the lowest isomer listed (kcal/mol)
CC(=O)OCSSCC#N           0.0
CS(=O)(=O)c1cscc1N       7.6
CS(=O)(=O)c1ccc(S)[nH]1  12.2
CS(=O)(=O)c1ccc(N)s1     12.8
CSc1cc([S@@](C)=O)no1    58.0

C8H10O (±0.19 kcal/mol)

isomer            ΔH relative to the lowest isomer listed (kcal/mol)
C#CC/C=C/C(=C)CO  0.0
C#CC/C=C\C(=C)CO  3.2